Calculated conformers (isolated molecules, atoms numbered as in the SMILES, hydrogens last, from a machine-learned potential, ±0.1 kcal/mol):

CNCc1c(S(N)(=O)=O)cc2nncnc2c1C(N)=O:

conformer: shape | relative energy (kcal/mol)
1: C1-N2-C3-C4 76°; N2-C3-C4-C5 70°; C4-C5-S6-N7 -72°; C5-S6-N7-H27 -75°; C16-C17-C18-N19 -58°; hydrogen bond N7-H···N2 1.96 Å | 0.00
2: C1-N2-C3-C4 179°; N2-C3-C4-C5 94°; C4-C5-S6-N7 69°; C5-S6-N7-H27 -135°; C16-C17-C18-N19 -116°; hydrogen bond N2-H···O9 2.29 Å; hydrogen bond N19-H···N2 2.12 Å | 1.11
3: C1-N2-C3-C4 171°; N2-C3-C4-C5 -66°; C4-C5-S6-N7 79°; C5-S6-N7-H27 -75°; C16-C17-C18-N19 61°; hydrogen bond N7-H···N2 2.05 Å | 1.78
4: C1-N2-C3-C4 63°; N2-C3-C4-C5 82°; C4-C5-S6-N7 63°; C5-S6-N7-H27 -128°; C16-C17-C18-N19 -51°; hydrogen bond N2-H···O8 2.16 Å; hydrogen bond N19-H···N15 2.19 Å | 3.89
5: C1-N2-C3-C4 173°; N2-C3-C4-C5 95°; C4-C5-S6-N7 69°; C5-S6-N7-H27 104°; C16-C17-C18-N19 -69° | 3.98

N#Cc1ccc(C2COOC2)cc1:

conformer: shape; relative energy (kcal/mol)
1: C5-C6-C7-C8 126°; 0.00
2: C5-C6-C7-C8 -157°; 2.57

Cc1cccc(CCC(F)(F)F)c1:

conformer: shape | relative energy (kcal/mol)
1: C5-C6-C7-C8 -89°; C6-C7-C8-C9 180°; C7-C8-C9-F10 60° | 0.00
2: C5-C6-C7-C8 -93°; C6-C7-C8-C9 178°; C7-C8-C9-F10 -61° | 0.03
3: C5-C6-C7-C8 85°; C6-C7-C8-C9 -177°; C7-C8-C9-F10 -59° | 0.04
4: C5-C6-C7-C8 75°; C6-C7-C8-C9 73°; C7-C8-C9-F10 54° | 1.29
5: C5-C6-C7-C8 -75°; C6-C7-C8-C9 -73°; C7-C8-C9-F10 -174° | 1.30